# Conformers of NC[C@H]1C[C@H](/N=C\[C@@H]2CCC[C@H]([N+](=O)[O-])C2)CC[C@@H]1OC(F)(F)F, calculated (isolated molecules, atoms numbered as in the SMILES, hydrogens last, ±0.4 kJ/mol)

conformer,shape,ΔE (kJ/mol)
1,H25-N1-C2-C3 -66°; N1-C2-C3-C4 -68°; C4-C5-N6-C7 153°; N6-C7-C8-C9 -116°; C11-C12-N13-O14 -64°; C2 on C3 equatorial; N6 on C5 axial; O20 on C19 equatorial; C7 on C8 equatorial; N13 on C12 equatorial,0.0
2,H25-N1-C2-C3 -178°; N1-C2-C3-C4 63°; C4-C5-N6-C7 143°; N6-C7-C8-C9 -103°; C11-C12-N13-O14 -62°,4.1
3,H25-N1-C2-C3 -91°; N1-C2-C3-C4 -62°; C4-C5-N6-C7 123°; N6-C7-C8-C9 -158°; C11-C12-N13-O14 -61°,7.6
4,H25-N1-C2-C3 -150°; N1-C2-C3-C4 -59°; C4-C5-N6-C7 146°; N6-C7-C8-C9 -89°; C11-C12-N13-O14 113°,11.1
5,H25-N1-C2-C3 -61°; N1-C2-C3-C4 63°; C4-C5-N6-C7 163°; N6-C7-C8-C9 -26°; C11-C12-N13-O14 -61°; C2 on C3 axial; N6 on C5 equatorial; O20 on C19 axial; C7 on C8 equatorial; N13 on C12 equatorial,14.7